**Computed effects of one substituent (isolated molecules, 298.15 K, machine-learned potential, ±2 kJ/mol)**

**Bond dissociation enthalpy**

substituent: molecule, product, bond dissociation enthalpy (kJ/mol)
- 4-aminophenyl: Nc1ccc(COCc2ccc(N)cc2)cc1, [CH2]c1ccc(N)cc1 + Nc1ccc(C[O])cc1, 307
- trimethylsilyl: C[Si](C)(C)COCc1ccc(N)cc1, [CH2][Si](C)(C)C + Nc1ccc(C[O])cc1, 336
- H: COCc1ccc(N)cc1, [CH3] + Nc1ccc(C[O])cc1, 350
- trifluoromethyl: Nc1ccc(COCC(F)(F)F)cc1, Nc1ccc(C[O])cc1 + [CH2]C(F)(F)F, 360
- propargyl: C#CCCOCc1ccc(N)cc1, C#CC[CH2] + Nc1ccc(C[O])cc1, 364
- bromo: Nc1ccc(COCBr)cc1, Nc1ccc(C[O])cc1 + [CH2]Br, 371

substituent: molecule, product, bond dissociation enthalpy (kJ/mol)
- propynyl: CC#CC(O)(C#N)CS, CC#C[C](C#N)CS + [OH], 317
- 4-methylphenyl: Cc1ccc(C(O)(C#N)CS)cc1, Cc1ccc([C](C#N)CS)cc1 + [OH], 324
- methylthio: CSC(O)(C#N)CS, CS[C](C#N)CS + [OH], 334
- trifluoromethyl: N#CC(O)(CS)C(F)(F)F, N#C[C](CS)C(F)(F)F + [OH], 359
- H: N#CC(O)CS, N#C[CH]CS + [OH], 361
- cyclobutyl: N#CC(O)(CS)C1CCC1, N#C[C](CS)C1CCC1 + [OH], 362
- 2-hydroxyethyl: N#CC(O)(CS)CCO, N#C[C](CS)CCO + [OH], 377

**Deprotonation enthalpy**

substituent: molecule, product, deprotonation enthalpy (kJ/mol)
- carboxy: O=C(O)CC(=O)NCCO, O=C(O)CC(=O)[N-]CCO, 1389
- peroxycarboxy: O=C(CC(=O)OO)NCCO, O=C(CC(=O)OO)[N-]CCO, 1390
- cyano: N#CCC(=O)NCCO, N#CCC(=O)[N-]CCO, 1421
- carbamoyl: NC(=O)CC(=O)NCCO, NC(=O)CC(=O)[N-]CCO, 1422
- trifluoromethyl: O=C(CC(F)(F)F)NCCO, O=C(CC(F)(F)F)[N-]CCO, 1430
- hydroxymethyl: O=C(CCO)NCCO, O=C(CCO)[N-]CCO, 1436
- formyl: O=CCC(=O)NCCO, O=CCC(=O)[N-]CCO, 1437
- bromo: O=C(CBr)NCCO, O=C(CBr)[N-]CCO, 1440
- hydroperoxy: O=C(COO)NCCO, O=C(COO)[N-]CCO, 1444
- methylthio: CSCC(=O)NCCO, CSCC(=O)[N-]CCO, 1455
- methoxycarbonyl: COC(=O)CC(=O)NCCO, COC(=O)CC(=O)[N-]CCO, 1456
- fluoro: O=C(CF)NCCO, O=C(CF)[N-]CCO, 1456
- tert-butyl: CC(C)(C)CC(=O)NCCO, CC(C)(C)CC(=O)[N-]CCO, 1461
- amino: NCC(=O)NCCO, NCC(=O)[N-]CCO, 1461
- isopropyl: CC(C)CC(=O)NCCO, CC(C)CC(=O)[N-]CCO, 1463
- oxiranyl: O=C(CC1CO1)NCCO, O=C(CC1CO1)[N-]CCO, 1464
- methoxy: COCC(=O)NCCO, COCC(=O)[N-]CCO, 1467
- methyl: CCC(=O)NCCO, CCC(=O)[N-]CCO, 1468
- dimethylamino: CN(C)CC(=O)NCCO, CN(C)CC(=O)[N-]CCO, 1473
- dimethylphosphoryl: CP(C)(=O)CC(=O)NCCO, CP(C)(=O)CC(=O)[N-]CCO, 1479